Enthalpies of homolysis, calculated (gas phase, 298.15 K, from a machine-learned potential, ±0.5 kcal/mol)

NCS(=O)(=O)NCS

bond  radicals formed                              enthalpy of homolysis (kcal/mol)
C-N   amino radical ([NH2]) + [CH2]S(=O)(=O)NCS    89.8
C-S   [CH2]N + O=[S](=O)NCS                        70.3
N-S   NC[S](=O)=O + [NH]CS                         71.9
C-N   [NH]S(=O)(=O)CN + [CH2]S                     82.4
C-S   [CH2]NS(=O)(=O)CN + sulfanyl radical ([SH])  70.4
N-H   [NH]CS(=O)(=O)NCS + hydrogen atom ([H])      102.5
C-H   N[CH]S(=O)(=O)NCS + hydrogen atom ([H])      91.9
N-H   NCS(=O)(=O)[N]CS + hydrogen atom ([H])       100.1
C-H   NCS(=O)(=O)N[CH]S + hydrogen atom ([H])      93.1
S-H   NCS(=O)(=O)NC[S] + hydrogen atom ([H])       88.1

CSC=CC(C=O)c1ccc(C#N)cc1

bond  radicals formed                                     enthalpy of homolysis (kcal/mol)
C-S   methyl radical ([CH3]) + N#Cc1ccc(C(C=O)C=C[S])cc1  67.8
C-S   C[S] + [CH]=CC(C=O)c1ccc(C#N)cc1                    87.1
C-C   [CH]=CSC + N#Cc1ccc([CH]C=O)cc1                     84.2
C-C   CSC=C[CH]c1ccc(C#N)cc1 + formyl radical ([CH]=O)    61.1
C-C   CSC=C[CH]C=O + N#Cc1cc[c]cc1                        77.9
C-C   CSC=CC(C=O)c1cc[c]cc1 + [C]#N                       133.8
C-H   [CH2]SC=CC(C=O)c1ccc(C#N)cc1 + hydrogen atom ([H])  94.5
C-H   CS[C]=CC(C=O)c1ccc(C#N)cc1 + hydrogen atom ([H])    104.1
C-H   CSC=[C]C(C=O)c1ccc(C#N)cc1 + hydrogen atom ([H])    110.9
C-H   CSC=C[C](C=O)c1ccc(C#N)cc1 + hydrogen atom ([H])    72.4
C-H   CSC=CC([C]=O)c1ccc(C#N)cc1 + hydrogen atom ([H])    89.5
C-H   CSC=CC(C=O)c1[c]cc(C#N)cc1 + hydrogen atom ([H])    113.8
C-H   CSC=CC(C=O)c1c[c]c(C#N)cc1 + hydrogen atom ([H])    114.5

C=Cc1ccc(S(C)(=O)=O)nn1

bond  radicals formed                                    enthalpy of homolysis (kcal/mol)
C-C   vinyl radical ([CH]=C) + CS(=O)(=O)c1cc[c]nn1      114.8
C-S   C=Cc1cc[c]nn1 + C[S](=O)=O                         77.1
C-S   C=Cc1ccc([S](=O)=O)nn1 + methyl radical ([CH3])    74.2
C-H   [CH]=Cc1ccc(S(C)(=O)=O)nn1 + hydrogen atom ([H])   110.9
C-H   C=[C]c1ccc(S(C)(=O)=O)nn1 + hydrogen atom ([H])    106.1
C-H   C=Cc1[c]cc(S(C)(=O)=O)nn1 + hydrogen atom ([H])    111.1
C-H   C=Cc1c[c]c(S(C)(=O)=O)nn1 + hydrogen atom ([H])    114.2
C-H   [CH2]S(=O)(=O)c1ccc(C=C)nn1 + hydrogen atom ([H])  104.8